Calculated bond dissociation enthalpies (isolated molecules, 298.15 K, machine-learned potential, ±1.9 kJ/mol)

CSC(C)CCBr

bond	radicals formed	bond dissociation enthalpy (kJ/mol)
C-S	methyl radical ([CH3]) + CC([S])CCBr	308
C-S	C[S] + C[CH]CCBr	303
C-C	CS[CH]CCBr + methyl radical ([CH3])	345
C-C	C[CH]SC + [CH2]CBr	337
C-C	[CH2]C(C)SC + [CH2]Br	374
C-Br	[CH2]CC(C)SC + bromine atom ([Br])	301
C-H	[CH2]SC(C)CCBr + hydrogen atom ([H])	392
C-H	CS[C](C)CCBr + hydrogen atom ([H])	386
C-H	[CH2]C(CCBr)SC + hydrogen atom ([H])	422
C-H	CSC(C)[CH]CBr + hydrogen atom ([H])	401
C-H	CSC(C)C[CH]Br + hydrogen atom ([H])	415

CSC(C)CCC#N

bond	radicals formed	bond dissociation enthalpy (kJ/mol)
C-S	methyl radical ([CH3]) + CC([S])CCC#N	309
C-S	C[S] + C[CH]CCC#N	303
C-C	CS[CH]CCC#N + methyl radical ([CH3])	346
C-C	C[CH]SC + [CH2]CC#N	352
C-C	[CH2]C(C)SC + [CH2]C#N	347
C-C	[CH2]CC(C)SC + [C]#N	510
C-H	[CH2]SC(C)CCC#N + hydrogen atom ([H])	392
C-H	CS[C](C)CCC#N + hydrogen atom ([H])	388
C-H	[CH2]C(CCC#N)SC + hydrogen atom ([H])	423
C-H	CSC(C)[CH]CC#N + hydrogen atom ([H])	416
C-H	CSC(C)C[CH]C#N + hydrogen atom ([H])	392

CSC(C)CCC(C)=O

bond	radicals formed	bond dissociation enthalpy (kJ/mol)
C-S	methyl radical ([CH3]) + CC(=O)CCC(C)[S]	310
C-S	C[S] + C[CH]CCC(C)=O	308
C-C	CS[CH]CCC(C)=O + methyl radical ([CH3])	349
C-C	C[CH]SC + [CH2]CC(C)=O	350
C-C	[CH2]C(C)SC + [CH2]C(C)=O	353
C-C	[CH2]CC(C)SC + acetyl radical (C[C]=O)	357
C-C	CSC(C)CC[C]=O + methyl radical ([CH3])	358
C-H	[CH2]SC(C)CCC(C)=O + hydrogen atom ([H])	397
C-H	CS[C](C)CCC(C)=O + hydrogen atom ([H])	393
C-H	[CH2]C(CCC(C)=O)SC + hydrogen atom ([H])	420
C-H	CSC(C)[CH]CC(C)=O + hydrogen atom ([H])	410
C-H	CSC(C)C[CH]C(C)=O + hydrogen atom ([H])	385
C-H	[CH2]C(=O)CCC(C)SC + hydrogen atom ([H])	404

CSC(C)CCC(N)=O

bond	radicals formed	bond dissociation enthalpy (kJ/mol)
C-S	methyl radical ([CH3]) + CC([S])CCC(N)=O	308
C-S	C[S] + C[CH]CCC(N)=O	307
C-C	CS[CH]CCC(N)=O + methyl radical ([CH3])	346
C-C	C[CH]SC + [CH2]CC(N)=O	350
C-C	[CH2]C(C)SC + [CH2]C(N)=O	362
C-C	[CH2]CC(C)SC + N[C]=O	372
C-N	CSC(C)CC[C]=O + amino radical ([NH2])	416
C-H	[CH2]SC(C)CCC(N)=O + hydrogen atom ([H])	395
C-H	CS[C](C)CCC(N)=O + hydrogen atom ([H])	386
C-H	[CH2]C(CCC(N)=O)SC + hydrogen atom ([H])	422
C-H	CSC(C)[CH]CC(N)=O + hydrogen atom ([H])	411
C-H	CSC(C)C[CH]C(N)=O + hydrogen atom ([H])	395
N-H	CSC(C)CCC([NH])=O + hydrogen atom ([H])	467

CSC(C)CCC1CC1

bond	radicals formed	bond dissociation enthalpy (kJ/mol)
C-S	methyl radical ([CH3]) + CC([S])CCC1CC1	307
C-S	C[S] + C[CH]CCC1CC1	300
C-C	CS[CH]CCC1CC1 + methyl radical ([CH3])	344
C-C	C[CH]SC + [CH2]CC1CC1	343
C-C	[CH2]C(C)SC + [CH2]C1CC1	357
C-C	[CH2]CC(C)SC + [CH]1CC1	411
C-H	[CH2]SC(C)CCC1CC1 + hydrogen atom ([H])	390
C-H	CS[C](C)CCC1CC1 + hydrogen atom ([H])	384
C-H	[CH2]C(CCC1CC1)SC + hydrogen atom ([H])	419
C-H	CSC(C)[CH]CC1CC1 + hydrogen atom ([H])	408
C-H	CSC(C)C[CH]C1CC1 + hydrogen atom ([H])	404
C-H	CSC(C)CC[C]1CC1 + hydrogen atom ([H])	443
C-H	CSC(C)CCC1[CH]C1 + hydrogen atom ([H])	456

CSC(C)CCCN

bond	radicals formed	bond dissociation enthalpy (kJ/mol)
C-S	methyl radical ([CH3]) + CC([S])CCCN	307
C-S	C[S] + C[CH]CCCN	301
C-C	CS[CH]CCCN + methyl radical ([CH3])	345
C-C	C[CH]SC + [CH2]CCN	342
C-C	[CH2]C(C)SC + [CH2]CN	369
C-C	[CH2]CC(C)SC + [CH2]N	343
C-N	[CH2]CCC(C)SC + amino radical ([NH2])	359
C-H	[CH2]SC(C)CCCN + hydrogen atom ([H])	391
C-H	CS[C](C)CCCN + hydrogen atom ([H])	387
C-H	[CH2]C(CCCN)SC + hydrogen atom ([H])	420
C-H	CSC(C)[CH]CCN + hydrogen atom ([H])	404
C-H	CSC(C)C[CH]CN + hydrogen atom ([H])	411
C-H	CSC(C)CC[CH]N + hydrogen atom ([H])	386
N-H	CSC(C)CCC[NH] + hydrogen atom ([H])	415

CSC(C)CCCO

bond	radicals formed	bond dissociation enthalpy (kJ/mol)
C-S	methyl radical ([CH3]) + CC([S])CCCO	309
C-S	C[S] + C[CH]CCCO	303
C-C	CS[CH]CCCO + methyl radical ([CH3])	343
C-C	C[CH]SC + [CH2]CCO	345
C-C	[CH2]C(C)SC + [CH2]CO	371
C-C	[CH2]CC(C)SC + [CH2]O	364
C-O	[CH2]CCC(C)SC + hydroxyl radical ([OH])	397
C-H	[CH2]SC(C)CCCO + hydrogen atom ([H])	392
C-H	CS[C](C)CCCO + hydrogen atom ([H])	383
C-H	[CH2]C(CCCO)SC + hydrogen atom ([H])	423
C-H	CSC(C)[CH]CCO + hydrogen atom ([H])	413
C-H	CSC(C)C[CH]CO + hydrogen atom ([H])	416
C-H	CSC(C)CC[CH]O + hydrogen atom ([H])	399
O-H	CSC(C)CCC[O] + hydrogen atom ([H])	439

CSC(C)CCCl

bond	radicals formed	bond dissociation enthalpy (kJ/mol)
C-S	methyl radical ([CH3]) + CC([S])CCCl	308
C-S	C[S] + C[CH]CCCl	303
C-C	CS[CH]CCCl + methyl radical ([CH3])	345
C-C	C[CH]SC + [CH2]CCl	344
C-C	[CH2]C(C)SC + [CH2]Cl	368
C-Cl	[CH2]CC(C)SC + chlorine atom ([Cl])	358
C-H	[CH2]SC(C)CCCl + hydrogen atom ([H])	391
C-H	CS[C](C)CCCl + hydrogen atom ([H])	386
C-H	[CH2]C(CCCl)SC + hydrogen atom ([H])	422
C-H	CSC(C)[CH]CCl + hydrogen atom ([H])	409
C-H	CSC(C)C[CH]Cl + hydrogen atom ([H])	409